Proton affinities (computed, gas phase, 298.15 K, ±0.5 kcal/mol)

CC(=O)CCCC(=O)O

ion formed: atom | proton affinity (kcal/mol)
- CC(=[OH+])CCCC(=O)O: O | 213.1

COC(=O)C=CP

- COC(=O)C=C[PH3+]: P | 210.7
- COC(=[OH+])C=CP: O | 202.0
- C[OH+]C(=O)C=CP: O | 180.6

CC(=O)OCN=C=S

- CC(=[OH+])OCN=C=S: O | 195.1
- CC(=O)OC[NH+]=C=S: N | 194.6
- CC(=O)OCN=C=[SH+]: S | 187.6

C=Cc1cnccc1N

- C=Cc1c[nH+]ccc1N: N | 236.2
- C=Cc1cnccc1[NH3+]: N | 203.6

CSN1CCOC(N)C1

- CS[NH+]1CCOC(N)C1: N | 219.3
- CSN1CCOC([NH3+])C1: N | 218.4
- C[SH+]N1CCOC(N)C1: S | 205.2

N#CC=CC1CO1

- [NH+]#CC=CC1CO1: N | 191.8
- N#CC=CC1C[OH+]1: O | 184.6

CCNC(=O)NC1CC1

- CCNC(=[OH+])NC1CC1: O | 221.5

COc1cc(Br)on1

- COc1cc(Br)o[nH+]1: N | 205.9
- C[OH+]c1cc(Br)on1: O | 170.1